A distorted molecule: calculated positions (Å) and forces (kJ/mol/Å, ±0.9); atoms in the order of the SMILES, hydrogens last

CO/C=C\C=C/OC(C)=O

Energy above the relaxed shape: 837.3 kJ/mol

20
positions, forces
C -3.427 1.743 1.977 -478.3 343.0 146.4
O -2.248 1.362 1.637 534.0 -68.0 6.9
C -1.988 0.837 0.419 -757.6 240.7 124.9
C -0.855 0.391 0.171 741.5 -602.7 -713.2
C 0.532 0.235 0.763 -1731.7 890.2 825.4
C 1.574 -0.227 0.581 536.0 -615.3 -1085.9
O 1.641 -0.806 -0.815 204.8 134.8 277.8
C 3.000 -1.242 -1.063 -2986.8 -31.6 -2373.6
C 2.728 -1.977 -2.427 251.7 155.4 -114.0
O 3.747 -1.352 -0.438 2799.6 -236.1 2334.4
H -3.472 2.336 2.990 52.3 -74.2 -200.9
H -3.903 2.332 1.148 9.5 9.3 80.2
H -4.085 0.944 2.148 -108.6 -145.2 26.6
H -2.990 0.857 -0.260 267.3 -39.2 123.1
H -0.882 -0.284 -0.922 5.5 222.6 272.3
H 0.331 0.703 1.882 107.6 -101.3 -224.0
H 2.325 -0.295 1.117 682.1 -67.7 458.7
H 2.016 -2.805 -2.498 -7.8 61.2 62.9
H 3.740 -2.364 -2.779 -124.1 54.8 13.0
H 2.426 -1.068 -3.007 3.0 -130.8 -40.7

Bond to hydrogen, length, relaxed length, force on H away from its neighbour:
C1–H11 1.175 1.084 -212.7
C1–H12 1.123 1.091 -58.4
C1–H13 1.049 1.091 183.0
C3–H14 1.211 1.084 -290.9
C4–H15 1.285 1.079 -348.7
C5–H16 1.229 1.080 -260.0
C6–H17 0.925 1.077 824.4
C9–H18 1.094 1.088 -45.3
C9–H19 1.139 1.084 -132.9
C9–H20 1.120 1.088 -85.9